Reaction thermochemistry (calculated, gas phase, 298.15 K, from a machine-learned potential, ±0.7 kcal/mol)

reaction: type; heat of reaction (kcal/mol); Gibbs energy of reaction (kcal/mol)
- C#Cc1csc(-c2ccccc2)n1 + chlorine, ClCl = C#Cc1csc(-c2ccc(Cl)cc2)n1 + hydrogen chloride, Cl: chlorination of the aromatic ring; -29.2; -28.8
- C#Cc1csc(Br)n1 + hydrogen chloride, Cl = C#Cc1csc(Cl)n1 + hydrogen bromide, Br: exchange of bromine for chlorine; 1.2; 1.2